Calculated positions (Å), relaxed molecules. Atoms in the order of the SMILES, hydrogens last

## CSC(=O)/C=C\[C@H](O)C=O

atom  x (Å)   y (Å)   z (Å)
C1    0.777   2.101   2.885
S2    0.916   2.489   1.136
C3    0.332   0.959   0.479
O4    -0.017  0.032   1.182
C5    0.329   0.938   -0.997
C6    0.166   -0.179  -1.720
C7    -0.070  -1.573  -1.208
O8    0.289   -2.508  -2.187
C9    -1.537  -1.735  -0.848
O10   -2.212  -2.582  -1.381
H11   -0.249  1.840   3.124
H12   1.434   1.274   3.134
H13   1.074   2.995   3.426
H14   0.510   1.879   -1.498
H15   0.203   -0.116  -2.800
H16   0.497   -1.731  -0.286
H17   -0.504  -3.037  -2.351
H18   -1.936  -1.049  -0.090

Double bonds: C3=O4, C5=C6, C9=O10

## C=C(C)C/C(O)=C/O

atom  x (Å)   y (Å)   z (Å)
C1    1.047   1.767   -1.137
C2    0.924   0.833   -0.191
C3    1.955   -0.230  0.038
C4    -0.316  0.756   0.665
C5    -1.168  -0.401  0.253
O6    -1.561  -0.447  -1.069
C7    -1.602  -1.374  1.055
O8    -2.380  -2.408  0.629
H9    0.290   2.529   -1.273
H10   1.916   1.806   -1.780
H11   2.774   -0.150  -0.673
H12   2.362   -0.150  1.047
H13   1.509   -1.222  -0.046
H14   -0.048  0.631   1.716
H15   -0.884  1.684   0.567
H16   -0.925  0.055   -1.588
H17   -1.378  -1.397  2.107
H18   -2.516  -2.288  -0.317

Double bonds: C1=C2, C5=C7

## CC#CC(C)=O

atom  x (Å)   y (Å)   z (Å)
C1    2.133   0.431   -1.519
C2    1.102   0.079   -0.551
C3    0.273   -0.231  0.271
C4    -0.741  -0.591  1.250
C5    -2.131  -0.093  0.968
O6    -0.464  -1.252  2.227
H7    2.514   -0.465  -2.004
H8    2.964   0.927   -1.021
H9    1.740   1.097   -2.284
H10   -2.464  -0.469  0.000
H11   -2.802  -0.426  1.753
H12   -2.125  0.994   0.909

Double bond: C4=O6
Triple bond: C2#C3

## O=C(O)/C(=C/[N+](=O)[O-])C1CC1

atom  x (Å)   y (Å)   z (Å)
O1    -1.048  -2.458  0.547
C2    0.009   -1.898  0.655
O3    1.154   -2.542  0.959
C4    0.184   -0.424  0.488
C5    1.366   0.105   0.807
N6    1.615   1.538   0.728
O7    0.840   2.297   1.285
O8    2.617   1.866   0.106
C9    -0.997  0.320   -0.006
C10   -1.475  0.058   -1.407
C11   -0.857  1.382   -1.057
H12   0.919   -3.472  1.064
H13   2.240   -0.456  1.094
H14   -1.771  0.466   0.735
H15   -2.540  0.003   -1.564
H16   -0.889  -0.617  -2.013
H17   0.129   1.585   -1.449
H18   -1.495  2.247   -0.971

Double bonds: O1=C2, C4=C5, N6=O7

## N[C@H](Cc1ccc(Cl)cc1)[C@H]1CO1

atom  x (Å)   y (Å)   z (Å)
N1    0.281   -1.357  -1.520
C2    -0.726  -1.128  -0.491
C3    -0.046  -0.673  0.802
C4    0.663   0.641   0.632
C5    2.039   0.698   0.412
C6    2.686   1.913   0.208
C7    1.943   3.084   0.223
Cl8   2.736   4.603   -0.029
C9    0.571   3.058   0.440
C10   -0.057  1.837   0.642
C11   -1.457  -2.418  -0.267
C12   -2.889  -2.442  0.015
O13   -2.395  -2.773  -1.287
H14   0.775   -0.498  -1.726
H15   -0.172  -1.655  -2.374
H16   -1.470  -0.373  -0.779
H17   0.666   -1.443  1.105
H18   -0.803  -0.585  1.584
H19   2.613   -0.219  0.398
H20   3.751   1.954   0.041
H21   0.011   3.982   0.453
H22   -1.125  1.815   0.817
H23   -0.842  -3.246  0.072
H24   -3.432  -1.506  0.069
H25   -3.313  -3.270  0.565

Aromatic bonds: C4:C5, C4:C10, C5:C6, C6:C7, C7:C9, C9:C10

## C=CC/C=C(/C)Br

atom  x (Å)   y (Å)   z (Å)
C1    1.824   -1.543  1.944
C2    0.708   -0.917  1.575
C3    -0.011  -1.165  0.280
C4    -0.014  0.064   -0.576
C5    -1.050  0.827   -0.915
C6    -0.986  2.057   -1.758
Br7   -2.814  0.407   -0.334
H8    2.308   -1.325  2.885
H9    2.277   -2.296  1.313
H10   0.275   -0.164  2.225
H11   -1.038  -1.473  0.478
H12   0.484   -1.977  -0.253
H13   0.953   0.395   -0.944
H14   -1.367  2.919   -1.212
H15   0.045   2.251   -2.050
H16   -1.593  1.941   -2.656

Double bonds: C1=C2, C4=C5

## C=Cc1cc(O)on1

atom  x (Å)   y (Å)   z (Å)
C1    0.480   2.003   1.439
C2    0.241   0.700   1.595
C3    -0.009  -0.215  0.490
C4    -0.048  0.044   -0.910
C5    -0.321  -1.175  -1.427
O6    -0.480  -1.574  -2.687
O7    -0.443  -2.103  -0.476
N8    -0.240  -1.479  0.772
H9    0.502   2.464   0.461
H10   0.658   2.640   2.291
H11   0.221   0.251   2.579
H12   0.101   0.965   -1.439
H13   -0.660  -2.519  -2.689

Double bond: C1=C2
Aromatic bonds: C3:C4, C3:N8, C4:C5, C5:O7, O7:N8

## C=C(C)[C@H]1COC(=O)[C@H]1F

atom  x (Å)   y (Å)   z (Å)
C1    -1.971  1.374   -0.045
C2    -0.750  0.838   -0.076
C3    0.484   1.674   -0.250
C4    -0.588  -0.654  0.050
C5    0.145   -1.280  -1.147
O6    1.551   -1.258  -0.831
C7    1.733   -1.070  0.497
O8    2.800   -0.944  1.009
C9    0.363   -1.070  1.167
F10   0.343   -0.257  2.264
H11   -2.115  2.440   -0.150
H12   -2.853  0.763   0.093
H13   1.134   1.599   0.623
H14   0.217   2.719   -0.385
H15   1.068   1.353   -1.114
H16   -1.567  -1.112  0.173
H17   0.009   -0.715  -2.065
H18   -0.154  -2.315  -1.309
H19   0.152   -2.090  1.494

Double bonds: C1=C2, C7=O8